Isomers (computed, gas phase, 298.15 K)

C6H9NO3 (±0.009 eV)

isomer: ΔH relative to the lowest isomer listed (eV)
- COC[C@@H]1C(=O)N[C@@H]1C=O: 0.000
- COC[C@@H]1C(=O)N[C@H]1C=O: 0.019

C16H24ClN3O2S (±0.014 eV)

- COc1nn([C@@H](CSC)[C@@H](C(C)C)N(C)c2ccoc2)cc1Cl: 0.000
- COc1nn([C@@H](CSC)[C@H](C(C)C)N(C)c2ccoc2)cc1Cl: 0.096

C7H9F (±0.008 eV)

- C#C[C@@H]1CC[C@@H](F)C1: 0.000
- C#C[C@@H]1CC[C@H](F)C1: 0.009

C6H12O3 (±0.018 eV)

- CC(C)CC(=O)OCO: 0.000
- CCCC(=O)OCOC: 0.620
- CCCOC(=O)COC: 0.885
- CC(C)(C)CC(=O)OO: 2.275
- COOC(=O)CC(C)C: 2.814

C9H14 (±0.008 eV)

- C=CC/C=C/C=C/CC: 0.000
- C=CC/C=C\C=C\CC: 0.055
- C=CC/C=C/C=C\CC: 0.055
- C=CC/C=C\C=C/CC: 0.116

C7H16N2O2S (±0.02 eV)

- NS(=O)(=O)[C@@H]1CCCCCCN1: 0.000
- NS(=O)(=O)[C@@H]1CCCCNCC1: 0.082

C11H15NO2 (±0.03 eV)

- CCC(=N)OCc1ccc(OC)cc1: 0.000
- O=[N+]([O-])CCCCCc1ccccc1: 1.774
- C=C[C@@H](N/C=C\COC)c1ccco1: 1.981

C8H11NO2 (±0.02 eV)

- O=CN1C[C@@H](C2CC2)CC1=O: 0.000
- CO[C@H]1C=C[C@@H](C(N)=O)C=C1: 0.628
- C=C/C=C/N[C@@H](C=C)C(=O)O: 0.955
- C=CCc1cc(COC)no1: 2.347